Calculated bond strengths (gas phase, 298.15 K, some bonds left out, machine-learned potential, ±0.5 kcal/mol)

**NC(C(=O)NC[N+](=O)[O-])C1CCC1**

| bond | radicals formed | bond dissociation enthalpy (kcal/mol) |
| --- | --- | --- |
| C-N | [CH2]NC(=O)C(N)C1CCC1 + O=[N+][O-] | 55.7 |
| C-C | N[CH]C(=O)NC[N+](=O)[O-] + [CH]1CCC1 | 74.4 |
| C-N | amino radical, [NH2] + O=C([CH]C1CCC1)NC[N+](=O)[O-] | 82.6 |
| C-H | N[C](C(=O)NC[N+](=O)[O-])C1CCC1 + hydrogen atom, [H] | 85.1 |
| C-C | N[CH]C1CCC1 + O=[C]NC[N+](=O)[O-] | 86.5 |
| C-H | NC(C(=O)N[CH][N+](=O)[O-])C1CCC1 + hydrogen atom, [H] | 88.8 |
| C-H | NC([C]1CCC1)C(=O)NC[N+](=O)[O-] + hydrogen atom, [H] | 97.9 |
| C-N | NC([C]=O)C1CCC1 + [NH]C[N+](=O)[O-] | 98.8 |
| C-H | NC(C(=O)NC[N+](=O)[O-])C1C[CH]C1 + hydrogen atom, [H] | 100.1 |
| C-N | [NH]C(=O)C(N)C1CCC1 + [CH2][N+](=O)[O-] | 100.2 |
| C-H | NC(C(=O)NC[N+](=O)[O-])C1[CH]CC1 + hydrogen atom, [H] | 100.4 |
| N-H | [NH]C(C(=O)NC[N+](=O)[O-])C1CCC1 + hydrogen atom, [H] | 101.3 |
| N-H | NC(C(=O)[N]C[N+](=O)[O-])C1CCC1 + hydrogen atom, [H] | 113.3 |

**CN(C)CC(=O)Nc1cccc(S)c1**

| bond | radicals formed | bond dissociation enthalpy (kcal/mol) |
| --- | --- | --- |
| C-N | C[N]C + [CH2]C(=O)Nc1cccc(S)c1 | 78.7 |
| C-N | methyl radical, [CH3] + C[N]CC(=O)Nc1cccc(S)c1 | 78.7 |
| S-H | CN(C)CC(=O)Nc1cccc([S])c1 + hydrogen atom, [H] | 80.6 |
| C-C | [CH2]N(C)C + O=[C]Nc1cccc(S)c1 | 82.5 |
| C-N | CN(C)C[C]=O + [NH]c1cccc(S)c1 | 86.4 |
| C-S | CN(C)CC(=O)Nc1c[c]ccc1 + sulfanyl radical, [SH] | 88.0 |
| C-H | CN(C)[CH]C(=O)Nc1cccc(S)c1 + hydrogen atom, [H] | 90.2 |
| C-H | [CH2]N(C)CC(=O)Nc1cccc(S)c1 + hydrogen atom, [H] | 94.4 |
| N-H | CN(C)CC(=O)[N]c1cccc(S)c1 + hydrogen atom, [H] | 101.9 |
| C-H | CN(C)CC(=O)Nc1c[c]cc(S)c1 + hydrogen atom, [H] | 112.8 |
| C-H | CN(C)CC(=O)Nc1[c]c(S)ccc1 + hydrogen atom, [H] | 113.3 |
| C-H | CN(C)CC(=O)Nc1[c]ccc(S)c1 + hydrogen atom, [H] | 113.9 |
| C-H | CN(C)CC(=O)Nc1cc[c]c(S)c1 + hydrogen atom, [H] | 114.0 |
| C-N | CN(C)CC([NH])=O + Sc1c[c]ccc1 | 115.1 |

**Oc1ccc(C(F)(F)F)nc1**

| bond | radicals formed | bond dissociation enthalpy (kcal/mol) |
| --- | --- | --- |
| O-H | [O]c1ccc(C(F)(F)F)nc1 + hydrogen atom, [H] | 90.8 |
| C-C | Oc1cc[c]nc1 + F[C](F)F | 105.8 |
| C-H | Oc1[c]nc(C(F)(F)F)cc1 + hydrogen atom, [H] | 107.0 |
| C-O | hydroxyl radical, [OH] + FC(F)(F)c1cc[c]cn1 | 112.3 |
| C-H | Oc1[c]cc(C(F)(F)F)nc1 + hydrogen atom, [H] | 113.8 |
| C-H | Oc1c[c]c(C(F)(F)F)nc1 + hydrogen atom, [H] | 114.2 |
| C-F | Oc1ccc([C](F)F)nc1 + fluorine atom, [F] | 119.8 |

**CC(O)=Cc1ccc(F)cc1**

| bond | radicals formed | bond dissociation enthalpy (kcal/mol) |
| --- | --- | --- |
| O-H | CC([O])=Cc1ccc(F)cc1 + hydrogen atom, [H] | 76.2 |
| C-H | [CH2]C(O)=Cc1ccc(F)cc1 + hydrogen atom, [H] | 85.6 |
| C-C | methyl radical, [CH3] + O[C]=Cc1ccc(F)cc1 | 102.9 |
| C-H | CC(O)=[C]c1ccc(F)cc1 + hydrogen atom, [H] | 106.2 |
| C-O | C[C]=Cc1ccc(F)cc1 + hydroxyl radical, [OH] | 109.0 |
| C-H | CC(O)=Cc1[c]cc(F)cc1 + hydrogen atom, [H] | 113.2 |
| C-H | CC(O)=Cc1c[c]c(F)cc1 + hydrogen atom, [H] | 114.9 |
| C-C | [CH]=C(C)O + Fc1cc[c]cc1 | 118.8 |
| C-F | CC(O)=Cc1cc[c]cc1 + fluorine atom, [F] | 126.5 |

**C=CCC(O)C=CC(=O)C(C)C**

| bond | radicals formed | bond dissociation enthalpy (kcal/mol) |
| --- | --- | --- |
| C-C | allyl radical, [CH2]C=C + CC(C)C(=O)C=C[CH]O | 45.5 |
| C-H | C=CC[C](O)C=CC(=O)C(C)C + hydrogen atom, [H] | 67.3 |
| C-C | C=CCC(O)C=CC(=O)[CH]C + methyl radical, [CH3] | 79.4 |
| C-O | C=CC[CH]C=CC(=O)C(C)C + hydroxyl radical, [OH] | 80.1 |
| C-C | C=CCC(O)C=C[C]=O + isopropyl radical, C[CH]C | 81.7 |
| C-H | C=C[CH]C(O)C=CC(=O)C(C)C + hydrogen atom, [H] | 88.2 |
| C-H | C=CCC(O)C=CC(=O)[C](C)C + hydrogen atom, [H] | 88.3 |
| C-C | [CH]=CC(O)CC=C + CC(C)[C]=O | 97.3 |
| C-C | C=CC[CH]O + [CH]=CC(=O)C(C)C | 97.8 |
| C-H | [CH2]C(C)C(=O)C=CC(O)CC=C + hydrogen atom, [H] | 101.2 |
| C-C | vinyl radical, [CH]=C + [CH2]C(O)C=CC(=O)C(C)C | 102.7 |
| C-H | C=CCC(O)[C]=CC(=O)C(C)C + hydrogen atom, [H] | 107.8 |
| C-H | C=[C]CC(O)C=CC(=O)C(C)C + hydrogen atom, [H] | 108.0 |
| C-H | C=CCC(O)C=[C]C(=O)C(C)C + hydrogen atom, [H] | 108.2 |
| O-H | C=CCC([O])C=CC(=O)C(C)C + hydrogen atom, [H] | 108.2 |
| C-H | [CH]=CCC(O)C=CC(=O)C(C)C + hydrogen atom, [H] | 111.4 |

**COC(=O)C1CC(=O)OC1=O**

| bond | radicals formed | bond dissociation enthalpy (kcal/mol) |
| --- | --- | --- |
| C-C | CO[C]=O + O=C1[CH]CC(=O)O1 | 84.8 |
| C-O | methyl radical, [CH3] + [O]C(=O)C1CC(=O)OC1=O | 91.3 |
| C-H | COC(=O)[C]1CC(=O)OC1=O + hydrogen atom, [H] | 92.2 |
| C-H | COC(=O)C1[CH]C(=O)OC1=O + hydrogen atom, [H] | 96.7 |
| C-H | [CH2]OC(=O)C1CC(=O)OC1=O + hydrogen atom, [H] | 100.5 |
| C-O | methoxy radical, C[O] + O=[C]C1CC(=O)OC1=O | 102.8 |

**O=CCC(O)O**

| bond | radicals formed | bond dissociation enthalpy (kcal/mol) |
| --- | --- | --- |
| C-C | [CH2]C=O + O[CH]O | 84.9 |
| C-C | formyl radical, [CH]=O + [CH2]C(O)O | 85.3 |
| C-H | O=[C]CC(O)O + hydrogen atom, [H] | 89.8 |
| C-H | O=CC[C](O)O + hydrogen atom, [H] | 93.6 |
| C-H | O=C[CH]C(O)O + hydrogen atom, [H] | 94.6 |
| C-O | O=CC[CH]O + hydroxyl radical, [OH] | 98.6 |
| O-H | [O]C(O)CC=O + hydrogen atom, [H] | 107.5 |

**CC(=O)C1(C=Nc2ccncn2)CCCC(F)O1**

| bond | radicals formed | bond dissociation enthalpy (kcal/mol) |
| --- | --- | --- |
| C-C | methyl radical, [CH3] + O=[C]C1(C=Nc2ccncn2)CCCC(F)O1 | 85.5 |
| C-N | CC(=O)C1(C=[N])CCCC(F)O1 + [c]1ccncn1 | 90.0 |
| C-H | [CH2]C(=O)C1(C=Nc2ccncn2)CCCC(F)O1 + hydrogen atom, [H] | 95.5 |
| C-H | CC(=O)C1(C=Nc2ccncn2)CCC[C](F)O1 + hydrogen atom, [H] | 98.2 |
| C-H | CC(=O)C1([C]=Nc2ccncn2)CCCC(F)O1 + hydrogen atom, [H] | 99.8 |
| C-H | CC(=O)C1(C=Nc2ccncn2)C[CH]CC(F)O1 + hydrogen atom, [H] | 99.8 |
| C-H | CC(=O)C1(C=Nc2ccncn2)CC[CH]C(F)O1 + hydrogen atom, [H] | 100.8 |
| C-H | CC(=O)C1(C=Nc2c[c]ncn2)CCCC(F)O1 + hydrogen atom, [H] | 107.0 |
| C-H | CC(=O)C1(C=Nc2ccn[c]n2)CCCC(F)O1 + hydrogen atom, [H] | 108.7 |
| C-H | CC(=O)C1(C=Nc2[c]cncn2)CCCC(F)O1 + hydrogen atom, [H] | 115.7 |
| C-F | CC(=O)C1(C=Nc2ccncn2)CCC[CH]O1 + fluorine atom, [F] | 117.7 |